## Calculated bonds broken and formed (gas phase, 298.15 K, bond dissociation enthalpies in kcal/mol, from a machine-learned potential, ±0.6 kcal/mol)

CN(C)c1ccc(C(F)(F)F)[nH]1 + CCl → C + CN(C)c1[nH]c(C(F)(F)F)cc1Cl
Broken: H-C in CN(C)c1ccc(C(F)(F)F)[nH]1 120.1, C-Cl in CCl 83.6
Formed: H-C in C 104.7, C-Cl in CN(C)c1[nH]c(C(F)(F)F)cc1Cl 100.8
ΔH = 203.7 - 205.5 = -1.8 kcal/mol